## Calculated reaction enthalpies from bond strengths (gas phase, 298.15 K, bond dissociation enthalpies in kJ/mol, ±2 kJ/mol)

OCc1ccnc(CO)n1 + N -> NCO + OCc1ccncn1: ΔH 43.5 kJ/mol
  broken: C-C in OCc1ccnc(CO)n1 420.6, N-H in N 448.6
  formed: C-N in NCO 368.7, C-H in OCc1ccncn1 457.0